# Computed conformers (isolated molecules, atoms numbered as in the SMILES, hydrogens last, from a machine-learned potential, ±0.004 eV)

## NN[C@H]1NCC[C@]2(C=O)[C@H]1[C@@H](F)CC[C@H]2Cl

| conformer | shape | ΔE (eV) |
| --- | --- | --- |
| 1 | H17-N1-N2-C3 -102°; N1-N2-C3-N4 55°; C6-C7-C8-O9 34°; N2 on C3 equatorial; C8 on C7 axial; C15 on C7 equatorial; C11 on C10 axial; C6 on C7 axial; C8 on C7 equatorial; C3 on C10 equatorial; F12 on C11 equatorial; Cl16 on C15 axial | 0.000 |
| 2 | H17-N1-N2-C3 89°; N1-N2-C3-N4 51°; C6-C7-C8-O9 31°; N2 on C3 equatorial; C8 on C7 axial; C15 on C7 equatorial; C11 on C10 axial; C6 on C7 axial; C8 on C7 equatorial; C3 on C10 equatorial; F12 on C11 equatorial; Cl16 on C15 axial | 0.060 |
| 3 | H17-N1-N2-C3 -104°; N1-N2-C3-N4 55°; C6-C7-C8-O9 -122°; N2 on C3 equatorial; C8 on C7 axial; C15 on C7 equatorial; C11 on C10 axial; C6 on C7 axial; C8 on C7 equatorial; C3 on C10 equatorial; F12 on C11 equatorial; Cl16 on C15 axial | 0.072 |
| 4 | H17-N1-N2-C3 165°; N1-N2-C3-N4 61°; C6-C7-C8-O9 33°; N2 on C3 equatorial; C8 on C7 axial; C15 on C7 equatorial; C11 on C10 axial; C6 on C7 axial; C8 on C7 equatorial; C3 on C10 equatorial; F12 on C11 equatorial; Cl16 on C15 axial | 0.132 |
| 5 | H17-N1-N2-C3 85°; N1-N2-C3-N4 170°; C6-C7-C8-O9 30°; N2 on C3 equatorial; C8 on C7 axial; C15 on C7 equatorial; C11 on C10 axial; C6 on C7 axial; C8 on C7 equatorial; C3 on C10 equatorial; F12 on C11 equatorial; Cl16 on C15 axial | 0.142 |

## NN[C@H]1NCC[C@]2(C=O)[C@H]1[C@@H](F)CC[C@@H]2Cl

| conformer | shape | ΔE (eV) |
| --- | --- | --- |
| 1 | H17-N1-N2-C3 -147°; N1-N2-C3-N4 -178°; C6-C7-C8-O9 5°; N2 on C3 equatorial; C8 on C7 axial; C15 on C7 equatorial; C11 on C10 axial; C6 on C7 axial; C8 on C7 equatorial; C3 on C10 equatorial; F12 on C11 equatorial; Cl16 on C15 equatorial | 0.000 |
| 2 | H17-N1-N2-C3 -149°; N1-N2-C3-N4 180°; C6-C7-C8-O9 -167°; N2 on C3 equatorial; C8 on C7 axial; C15 on C7 equatorial; C11 on C10 axial; C6 on C7 axial; C8 on C7 equatorial; C3 on C10 equatorial; F12 on C11 equatorial; Cl16 on C15 equatorial | 0.019 |
| 3 | H17-N1-N2-C3 -29°; N1-N2-C3-N4 53°; C6-C7-C8-O9 -159°; N2 on C3 equatorial; C8 on C7 axial; C15 on C7 equatorial; C11 on C10 axial; C6 on C7 axial; C8 on C7 equatorial; C3 on C10 equatorial; F12 on C11 equatorial; Cl16 on C15 equatorial | 0.109 |
| 4 | H17-N1-N2-C3 -154°; N1-N2-C3-N4 76°; C6-C7-C8-O9 -160°; N2 on C3 equatorial; C8 on C7 axial; C15 on C7 equatorial; C11 on C10 axial; C6 on C7 axial; C8 on C7 equatorial; C3 on C10 equatorial; F12 on C11 equatorial; Cl16 on C15 equatorial | 0.124 |
| 5 | H17-N1-N2-C3 21°; N1-N2-C3-N4 -39°; C6-C7-C8-O9 -157°; N2 on C3 equatorial; C8 on C7 axial; C15 on C7 equatorial; C11 on C10 axial; C6 on C7 axial; C8 on C7 equatorial; C3 on C10 equatorial; F12 on C11 equatorial; Cl16 on C15 equatorial; hydrogen bond N1-H···N4 2.27 Å | 0.214 |

## NN[C@H]1NCC[C@]2(C=O)[C@@H]1[C@@H](F)CC[C@H]2Cl

| conformer | shape | ΔE (eV) |
| --- | --- | --- |
| 1 | H17-N1-N2-C3 86°; N1-N2-C3-N4 53°; C6-C7-C8-O9 -30°; hydrogen bond N4-H···O9 2.22 Å | 0.000 |
| 2 | H17-N1-N2-C3 23°; N1-N2-C3-N4 -47°; C6-C7-C8-O9 -48°; N2 on C3 equatorial; C8 on C7 axial; C15 on C7 equatorial; C11 on C10 equatorial; C6 on C7 equatorial; C8 on C7 axial; C3 on C10 equatorial; F12 on C11 axial; Cl16 on C15 equatorial; hydrogen bond N1-H···N4 2.27 Å | 0.002 |
| 3 | H17-N1-N2-C3 88°; N1-N2-C3-N4 57°; C6-C7-C8-O9 -42°; N2 on C3 equatorial; C8 on C7 axial; C15 on C7 equatorial; C11 on C10 equatorial; C6 on C7 equatorial; C8 on C7 axial; C3 on C10 equatorial; F12 on C11 axial; Cl16 on C15 equatorial | 0.028 |
| 4 | H17-N1-N2-C3 -170°; N1-N2-C3-N4 -60°; C6-C7-C8-O9 -43°; N2 on C3 equatorial; C8 on C7 axial; C15 on C7 equatorial; C11 on C10 equatorial; C6 on C7 equatorial; C8 on C7 axial; C3 on C10 equatorial; F12 on C11 axial; Cl16 on C15 equatorial | 0.029 |
| 5 | H17-N1-N2-C3 -97°; N1-N2-C3-N4 63°; C6-C7-C8-O9 -47°; N2 on C3 equatorial; C8 on C7 axial; C15 on C7 equatorial; C11 on C10 equatorial; C6 on C7 equatorial; C8 on C7 axial; C3 on C10 equatorial; F12 on C11 axial; Cl16 on C15 equatorial | 0.035 |

## NN[C@H]1NCC[C@H]2NCC[C@@H]12

| conformer | shape | ΔE (eV) |
| --- | --- | --- |
| 1 | H12-N1-N2-C3 90°; N1-N2-C3-N4 52°; N2 on C3 equatorial; N8 on C7 equatorial; C10 on C11 axial | 0.000 |
| 2 | H12-N1-N2-C3 -97°; N1-N2-C3-N4 56°; N2 on C3 equatorial; N8 on C7 equatorial; C10 on C11 axial | 0.012 |
| 3 | H12-N1-N2-C3 85°; N1-N2-C3-N4 169°; N2 on C3 equatorial; N8 on C7 equatorial; C10 on C11 axial | 0.064 |
| 4 | H12-N1-N2-C3 -88°; N1-N2-C3-N4 172°; N2 on C3 equatorial; N8 on C7 equatorial; C10 on C11 axial | 0.067 |

## NN[C@H]1NCC[C@@H]2NCC[C@H]12

| conformer | shape | ΔE (eV) |
| --- | --- | --- |
| 1 | H12-N1-N2-C3 90°; N1-N2-C3-N4 53°; N2 on C3 equatorial; N8 on C7 axial; C10 on C11 equatorial | 0.000 |
| 2 | H12-N1-N2-C3 -39°; N1-N2-C3-N4 -70°; N2 on C3 equatorial; N8 on C7 axial; C10 on C11 equatorial | 0.100 |
| 3 | H12-N1-N2-C3 -29°; N1-N2-C3-N4 45°; hydrogen bond N1-H···N4 2.25 Å | 0.158 |
| 4 | H12-N1-N2-C3 89°; N1-N2-C3-N4 53° | 0.164 |
| 5 | H12-N1-N2-C3 -38°; N1-N2-C3-N4 66°; N2 on C3 axial; N8 on C7 equatorial; C10 on C11 axial; hydrogen bond N1-H···N4 2.25 Å | 0.174 |

## NN[C@H]1NCS[C@H]2COCC[C@H]12

| conformer | shape | ΔE (eV) |
| --- | --- | --- |
| 1 | H13-N1-N2-C3 -27°; N1-N2-C3-N4 53°; N2 on C3 equatorial; C8 on C7 equatorial; C11 on C12 equatorial; S6 on C7 equatorial; C3 on C12 equatorial | 0.000 |
| 2 | H13-N1-N2-C3 93°; N1-N2-C3-N4 -57°; N2 on C3 equatorial; C8 on C7 equatorial; C11 on C12 equatorial; S6 on C7 equatorial; C3 on C12 equatorial | 0.024 |
| 3 | H13-N1-N2-C3 -78°; N1-N2-C3-N4 69°; N2 on C3 equatorial; C8 on C7 equatorial; C11 on C12 equatorial; S6 on C7 equatorial; C3 on C12 equatorial | 0.045 |
| 4 | H13-N1-N2-C3 166°; N1-N2-C3-N4 64°; N2 on C3 equatorial; C8 on C7 equatorial; C11 on C12 equatorial; S6 on C7 equatorial; C3 on C12 equatorial | 0.080 |
| 5 | H13-N1-N2-C3 -81°; N1-N2-C3-N4 -61°; N2 on C3 equatorial; C8 on C7 equatorial; C11 on C12 equatorial; S6 on C7 equatorial; C3 on C12 equatorial | 0.120 |